Windmill cut from table salt, Na15Cl15, computed

Root-mean-square spreads of the atoms along three axes (Å): as cut 5.4 × 3.8 × 1.0, relaxed 3.6 × 2.8 × 1.4

Energy released: 10.2 eV, ±2%

As cut (Å):
Na (-8.25, -0.01, -2.76); Cl (-5.53, 0.02, -2.76); Na (-5.48, -0.02, 0.01); Na (-2.77, -0.01, -2.78); Cl (-2.76, 0.01, 0.02); Cl (-2.72, -0.01, 5.46); Na (-2.76, -0.00, 8.27); Cl (0.00, -2.75, -11.02); Na (0.01, -2.75, -8.24); Cl (0.01, -2.75, -5.49); Na (-0.01, -2.75, -2.76); Cl (0.00, -2.73, 0.03); Na (-0.02, 0.00, -11.00); Cl (-0.01, 0.03, -8.24); Na (0.02, -0.02, -5.49); Cl (0.01, -0.01, -2.77); Na (-0.01, 0.04, 0.02); Cl (0.01, -0.03, 2.76); Na (-0.02, 0.00, 5.53); Cl (0.01, 0.03, 8.26); Cl (2.74, -0.01, -11.00); Na (2.72, 0.02, -8.25); Cl (2.75, -0.01, -5.51); Na (2.74, -0.01, -2.72); Cl (2.74, -0.01, 0.01); Na (2.75, 0.02, 2.78); Na (5.54, -0.01, -0.01); Cl (5.47, -0.01, 2.74); Na (8.27, -0.00, 2.75); Cl (10.99, -0.05, 2.78)

Relaxed (Å):
Na (-3.64, -0.95, -1.69); Cl (-1.75, 0.92, -1.39); Na (-2.10, 0.13, 1.25); Na (0.83, 1.61, -1.23); Cl (0.70, 0.19, 1.11); Cl (-4.58, -0.78, 0.71); Na (-3.39, -3.00, 1.30); Cl (-0.86, -3.76, -6.14); Na (-2.47, -1.80, -6.68); Cl (-3.28, -1.31, -4.26); Na (-1.46, -3.23, -3.63); Cl (-2.06, -3.18, -1.01); Na (1.01, -1.90, -6.04); Cl (-0.74, 0.15, -6.73); Na (-1.15, 0.47, -4.00); Cl (0.72, -1.56, -3.27); Na (0.35, -2.07, -0.64); Cl (2.25, -3.04, 0.94); Na (0.74, -1.98, 2.76); Cl (-1.78, -1.95, 3.02); Cl (3.10, -0.30, -6.23); Na (1.38, 1.62, -6.41); Cl (0.99, 2.18, -3.88); Na (2.82, 0.15, -3.68); Cl (3.52, 0.98, -1.29); Na (3.34, -0.65, 0.83); Na (5.32, 2.25, 0.14); Cl (5.11, 0.61, 2.28); Na (6.63, 2.43, 3.19); Cl (6.86, 3.97, 1.25)